## Conformers, calculated (isolated molecules, atoms numbered as in the SMILES, hydrogens last, machine-learned potential, ±0.004 eV)

### COC(=O)c1cnc(OC(C)=O)cn1

conformer: shape | ΔE (eV)
1: C1-O2-C3-O4 0°; O2-C3-C5-C6 -180°; N7-C8-O9-C10 127°; C8-O9-C10-C11 -179° | 0.000
2: C1-O2-C3-O4 -1°; O2-C3-C5-C6 1°; N7-C8-O9-C10 -124°; C8-O9-C10-C11 180° | 0.043
3: C1-O2-C3-O4 0°; O2-C3-C5-C6 -2°; N7-C8-O9-C10 72°; C8-O9-C10-C11 -173° | 0.047
4: C1-O2-C3-O4 0°; O2-C3-C5-C6 176°; N7-C8-O9-C10 35°; C8-O9-C10-C11 29° | 0.130
5: C1-O2-C3-O4 0°; O2-C3-C5-C6 -2°; N7-C8-O9-C10 35°; C8-O9-C10-C11 30° | 0.175

### C=Cc1c2c(n(C(=O)O)c1C(=O)CB(O)O)C[C@@H]([N+](=O)[O-])CC2

1: C1-C2-C3-C4 -133°; C5-N6-C7-O8 33°; N6-C7-O9-H27 -175°; N6-C10-C11-O12 36°; C10-C11-C13-B14 -139°; hydrogen bond O16-H···O12 1.94 Å | 0.000
2: C1-C2-C3-C4 -28°; C5-N6-C7-O8 138°; N6-C7-O9-H27 178°; N6-C10-C11-O12 -29°; C10-C11-C13-B14 126°; hydrogen bond O15-H···O12 2.00 Å | 0.043
3: C1-C2-C3-C4 -13°; C5-N6-C7-O8 -161°; N6-C7-O9-H27 -179°; N6-C10-C11-O12 -143°; C10-C11-C13-B14 -145°; hydrogen bond O15-H···O8 1.94 Å | 0.181
4: C1-C2-C3-C4 35°; C5-N6-C7-O8 38°; N6-C7-O9-H27 -174°; N6-C10-C11-O12 24°; C10-C11-C13-B14 -121° | 0.283
5: C1-C2-C3-C4 -10°; C5-N6-C7-O8 -161°; N6-C7-O9-H27 -179°; N6-C10-C11-O12 -138°; C10-C11-C13-B14 92° | 0.300

### C#C[C@@]1(OC)N[C@@](CC)(C(=O)OC)[C@H](C)O1

1: C2-C3-O4-C5 179°; N6-C7-C8-C9 61°; N6-C7-C10-O11 2°; C7-C10-O12-C13 -179°; hydrogen bond N6-H···O11 2.19 Å | 0.000
2: C2-C3-O4-C5 -59°; N6-C7-C8-C9 65°; N6-C7-C10-O11 -13°; C7-C10-O12-C13 178° | 0.060
3: C2-C3-O4-C5 -58°; N6-C7-C8-C9 179°; N6-C7-C10-O11 -37°; C7-C10-O12-C13 178° | 0.102
4: C2-C3-O4-C5 -176°; N6-C7-C8-C9 177°; N6-C7-C10-O11 134°; C7-C10-O12-C13 178° | 0.108

### C#C[C@@]1(OC)N[C@](CC)(C(=O)OC)[C@@H](C)O1

1: C2-C3-O4-C5 -55°; N6-C7-C8-C9 -62°; N6-C7-C10-O11 -6°; C7-C10-O12-C13 179°; hydrogen bond N6-H···O11 2.20 Å | 0.000
2: C2-C3-O4-C5 -56°; N6-C7-C8-C9 -62°; N6-C7-C10-O11 178°; C7-C10-O12-C13 -179° | 0.042
3: C2-C3-O4-C5 -65°; N6-C7-C8-C9 -178°; N6-C7-C10-O11 -130°; C7-C10-O12-C13 -177° | 0.052
4: C2-C3-O4-C5 -56°; N6-C7-C8-C9 49°; N6-C7-C10-O11 0°; C7-C10-O12-C13 -180°; hydrogen bond N6-H···O11 2.18 Å | 0.052
5: C2-C3-O4-C5 -56°; N6-C7-C8-C9 50°; N6-C7-C10-O11 -178°; C7-C10-O12-C13 -179° | 0.099